## Geometry and vibrations of CP(C)[C@@]1(C(F)F)CNC[C@H]2C[C@@H]21, C9H16F2NP (computed, gas phase, Å, at the energy minimum)

Frequencies (harmonic, cm-1): 60, 86, 118, 148, 164, 176, 224, 241, 243, 259, 273, 292, 302, 350, 359, 424, 448, 484, 523, 566, 614, 655, 697, 716, 727, 830, 841, 862, 867, 896, 899, 933, 952, 970, 980, 1022, 1056, 1078, 1094, 1096, 1112, 1133, 1156, 1180, 1197, 1216, 1250, 1273, 1307, 1314, 1329, 1333, 1380, 1398, 1424, 1427, 1463, 1468, 1469, 1473, 1481, 1484, 1499, 1511, 1517, 2962, 2979, 3028, 3033, 3074, 3082, 3101, 3116, 3117, 3121, 3122, 3138, 3146, 3164, 3233, 3555
Zero-point energy: 153.4 kcal/mol
Entropy at 298.15 K (vibrations below 60 cm^-1 counted as 60): 475.1 J/(mol K)
Rotational constants (GHz): 0.932, 0.624, 0.563

29
C9H16F2NP
H -2.136 -0.927 -1.983
C -1.961 -0.674 0.152
P 2.067 0.682 -0.031
F -0.252 0.723 2.445
C -1.196 -1.804 0.804
H 1.972 -0.900 1.850
H 3.450 -0.941 -1.127
H -1.245 -1.783 1.883
C -0.408 1.247 -1.195
H 1.962 -1.732 -0.578
H 3.603 -0.258 1.562
N -1.874 1.115 -1.287
H -3.549 -0.123 -1.262
C -0.462 -0.739 0.039
C 2.544 -0.005 1.603
C 0.190 0.622 0.109
H -2.304 0.013 0.914
H 0.109 0.768 -2.039
H 1.967 -0.718 -2.041
H -1.144 -2.790 0.367
H -0.176 2.312 -1.235
C -2.467 -0.240 -1.194
C 2.370 -0.830 -1.035
H -0.214 -1.161 -0.930
H 2.399 0.739 2.382
H -1.294 1.828 1.158
F 0.529 2.528 1.487
H -2.199 1.598 -2.112
C -0.283 1.451 1.291